Calculated forces (±0.00018 hartree/bohr), one bond to hydrogen stretched or pressed. Atoms in the order of the SMILES, hydrogens last

| molecule | bond | relaxed length (bohr) | length (bohr) | force on H, away from its neighbour (hartree/bohr) | energy above the relaxed shape (hartree) |
| --- | --- | --- | --- | --- | --- |
| C=CO[C@@H](/C=C\CO)SC | O8–H19 | 1.820 | 1.675 | 0.0987 | 0.0065 |
| CCC(=O)N(C)Cc1ccc(OC)cc1 | C2–H19 | 2.063 | 2.476 | -0.0745 | 0.0188 |
| CC/C=C\CC#N | C3–H13 | 2.052 | 1.887 | 0.0739 | 0.0055 |